## Computed enthalpies of isomers (isolated molecules, 298.15 K)

### C12H18 (±0.01 eV)

isomer	ΔH relative to the lowest isomer listed (eV)
C#C[C@@H](C=C)C[C@@H](C=C)C(C)C	0.000
C#C[C@@H](C=C)C[C@H](C=C)C(C)C	0.035

### C7H6N2O (±0.02 eV)

isomer	ΔH relative to the lowest isomer listed (eV)
N#CCC(=N)c1ccco1	0.000
CC#CCC(O)(C#N)C#N	1.498

### C11H13NO (±0.02 eV)

isomer	ΔH relative to the lowest isomer listed (eV)
OC[C@@H]1CCC=C1c1ccncc1	0.000
Nc1ccc([C@@H]2C=C(CO)C2)cc1	0.888
COC1=C[C@@H](c2ccc(N)cc2)C1	1.006
OCCC1=C[C@@H](c2ccncc2)C1	1.088
CO/C(=C/c1ccncc1)C1CC1	1.240
NCC1=C[C@@H](Oc2ccccc2)C1	1.292
CO/C=C(\c1ccncc1)C1CC1	1.414
COC[C@@H]1C=C(c2ccncc2)C1	1.424